Calculated conformers (isolated molecules, atoms numbered as in the SMILES, hydrogens last, ±0.1 kcal/mol):

**O=CC/C=C\C(=O)CCO**

conformer,shape,ΔE (kcal/mol)
1,O1-C2-C3-C4 0°; C2-C3-C4-C5 -180°; C4-C5-C6-O7 0°; C5-C6-C8-C9 174°; C6-C8-C9-O10 64°; hydrogen bond O10-H···O7 2.14 Å,0.00
2,O1-C2-C3-C4 3°; C2-C3-C4-C5 -63°; C4-C5-C6-O7 -25°; C5-C6-C8-C9 -91°; C6-C8-C9-O10 64°; hydrogen bond O10-H···O1 2.01 Å,0.57
3,O1-C2-C3-C4 -8°; C2-C3-C4-C5 -74°; C4-C5-C6-O7 3°; C5-C6-C8-C9 -176°; C6-C8-C9-O10 -63°; hydrogen bond O10-H···O7 2.14 Å,0.87
4,O1-C2-C3-C4 -3°; C2-C3-C4-C5 -68°; C4-C5-C6-O7 -8°; C5-C6-C8-C9 -176°; C6-C8-C9-O10 -64°; hydrogen bond O10-H···O7 2.16 Å,0.88

**C=C[C@@H]1C[C@@H](OC(F)(F)F)C1**

conformer,shape,ΔE (kcal/mol)
1,C1-C2-C3-C4 -130°; C4-C5-O6-C7 -169°; C5-O6-C7-F8 -56°,0.00
2,C1-C2-C3-C4 -10°; C4-C5-O6-C7 -171°; C5-O6-C7-F8 64°,0.19
3,C1-C2-C3-C4 -129°; C4-C5-O6-C7 -95°; C5-O6-C7-F8 -65°,0.75
4,C1-C2-C3-C4 53°; C4-C5-O6-C7 -170°; C5-O6-C7-F8 -57°,2.77

**CC(=O)N[C@]1(N(/C=N/O)P(C)C)CCCC[C@H]1C(=O)O**

conformer,shape,ΔE (kcal/mol)
1,C1-C2-N4-C5 163°; C2-N4-C5-N6 -55°; N4-C5-N6-C7 -55°; C5-N6-C7-N8 5°; C7-N8-O9-H26 179°; N4 on C5 axial; N6 on C5 equatorial; C18 on C17 axial,0.00
2,C1-C2-N4-C5 171°; C2-N4-C5-N6 -179°; N4-C5-N6-C7 -63°; C5-N6-C7-N8 -164°; C7-N8-O9-H26 -175°; N4 on C5 equatorial; N6 on C5 axial; C18 on C17 equatorial,2.23
3,C1-C2-N4-C5 -163°; C2-N4-C5-N6 59°; N4-C5-N6-C7 50°; C5-N6-C7-N8 3°; C7-N8-O9-H26 -166°,3.39
4,C1-C2-N4-C5 164°; C2-N4-C5-N6 -96°; N4-C5-N6-C7 -134°; C5-N6-C7-N8 -174°; C7-N8-O9-H26 -177°; N4 on C5 axial; N6 on C5 equatorial; C18 on C17 axial,3.70
5,C1-C2-N4-C5 161°; C2-N4-C5-N6 -45°; N4-C5-N6-C7 -44°; C5-N6-C7-N8 -8°; C7-N8-O9-H26 173°; N4 on C5 equatorial; N6 on C5 axial; C18 on C17 equatorial,5.05